Calculated conformers (isolated molecules, atoms numbered as in the SMILES, hydrogens last, machine-learned potential, ±0.4 kJ/mol):

**O=C(O)c1cc2cccc(O)c2[nH]1**

conformer: shape | ΔE (kJ/mol)
1: O1-C2-O3-H14 0°; O1-C2-C4-C5 180°; C9-C10-O11-H19 -1° | 0.0
2: O1-C2-O3-H14 0°; O1-C2-C4-C5 0°; C9-C10-O11-H19 1° | 4.7
3: O1-C2-O3-H14 0°; O1-C2-C4-C5 -179°; C9-C10-O11-H19 -179° | 13.0
4: O1-C2-O3-H14 -180°; O1-C2-C4-C5 -180°; C9-C10-O11-H19 -1° | 18.2
5: O1-C2-O3-H14 0°; O1-C2-C4-C5 0°; C9-C10-O11-H19 178° | 19.3

**C#C[C@H]1CC[C@@H](C)CC1**

1: C2 on C3 axial; C7 on C6 equatorial | 0.0
2: C2 on C3 equatorial; C7 on C6 axial | 6.2
3: differs in other angles | 25.4
4: differs in other angles | 26.1

**CC[P@@](C)c1c(OC(F)(F)F)ccc2ccnnc12**

1: C1-C2-P3-C4 -166°; C2-P3-C5-C6 130°; C5-C6-O7-C8 100°; C6-O7-C8-F9 -54° | 0.0
2: C1-C2-P3-C4 76°; C2-P3-C5-C6 125°; C5-C6-O7-C8 -101°; C6-O7-C8-F9 -67° | 2.2
3: C1-C2-P3-C4 -70°; C2-P3-C5-C6 -123°; C5-C6-O7-C8 115°; C6-O7-C8-F9 -167° | 3.0
4: C1-C2-P3-C4 -169°; C2-P3-C5-C6 127°; C5-C6-O7-C8 177°; C6-O7-C8-F9 63° | 6.8

**CS(=O)(=O)[C@@]12CCN[C@@H]1C2**

conformer: shape; ΔE (kJ/mol)
1: C1-S2-C5-C6 75°; 0.0
2: C1-S2-C5-C6 75°; 4.3
3: C1-S2-C5-C6 -68°; 4.4
4: C1-S2-C5-C6 77°; 12.0
5: C1-S2-C5-C6 -65°; 13.1

**O=C1OC[C@@H](c2ccco2)[C@@H]1c1ccccc1**

conformer: shape | ΔE (kJ/mol)
1: C4-C5-C6-C7 -122°; C5-C11-C12-C13 93° | 0.0
2: C4-C5-C6-C7 122°; C5-C11-C12-C13 -61° | 4.9
3: C4-C5-C6-C7 120°; C5-C11-C12-C13 -177° | 5.0

**CN1CCNC[C@@H](C(N)=O)[C@@H]1N(C)CC(N)=O**

1: C6-C7-C8-N9 59°; C7-C8-N9-H29 -14°; C7-C11-N12-C13 158°; C11-N12-C14-C15 -85°; N12-C14-C15-N16 141°; hydrogen bond N9-H···N5 2.13 Å; hydrogen bond N16-H···O10 2.04 Å | 0.0
2: C6-C7-C8-N9 51°; C7-C8-N9-H29 1°; C7-C11-N12-C13 160°; C11-N12-C14-C15 159°; N12-C14-C15-N16 -44°; hydrogen bond N16-H···O10 2.09 Å | 0.3
3: C6-C7-C8-N9 64°; C7-C8-N9-H29 -166°; C7-C11-N12-C13 -65°; C11-N12-C14-C15 -70°; N12-C14-C15-N16 -32° | 1.7
4: C6-C7-C8-N9 -108°; C7-C8-N9-H29 -19°; C7-C11-N12-C13 164°; C11-N12-C14-C15 151°; N12-C14-C15-N16 -21° | 3.4
5: C6-C7-C8-N9 101°; C7-C8-N9-H29 26°; C7-C11-N12-C13 -47°; C11-N12-C14-C15 -67°; N12-C14-C15-N16 159°; hydrogen bond N9-H···O17 2.06 Å | 7.5